Electron affinities of radicals, computed (gas phase, 298.15 K, ±2 kJ/mol):

radical: anion | electron affinity (kJ/mol)
CC(=CC([O])=O)[N+](=O)[O-]: CC(=CC(=O)[O-])[N+](=O)[O-] | 401.5
CC(=CC([O])=O)c1ccc([N+](=O)[O-])cc1: CC(=CC(=O)[O-])c1ccc([N+](=O)[O-])cc1 | 373.4
CC(=CC([O])=O)c1ccncc1: CC(=CC(=O)[O-])c1ccncc1 | 358.9
CC(=CC([NH])=O)C(F)F: CC(=CC([NH-])=O)C(F)F | 321.6
[CH2]S(=O)C(C)=CC1CO1: [CH2-]S(=O)C(C)=CC1CO1 | 194.5